Enthalpies of isomers of C16H30BNO4, calculated (isolated molecules, 298.15 K, machine-learned potential, ±1.3 kJ/mol)

isomer: enthalpy above the lowest of these (kJ/mol)
- CO[C@H]1CCC[C@@H](O)[C@]1([C@@H](C)C1CCC1)[C@H](N)/C=C/B(O)O: 28.6
- CO[C@H]1CCC[C@H](O)[C@]1([C@@H](N)/C=C/B(O)O)[C@H](C)C1CCC1: 23.3
- CO[C@H]1CCC[C@H](O)[C@]1([C@@H](N)/C=C\B(O)O)[C@@H](C)C1CCC1: 22.9
- CO[C@H]1CCC[C@H](O)[C@]1([C@H](N)/C=C/B(O)O)[C@H](C)C1CCC1: 0.0